## Bond dissociation enthalpies of C1CCC2CNC3CCCCC23NC1, computed (gas phase, 298.15 K, machine-learned potential, ±0.03 eV)

bond: radicals formed, bond dissociation enthalpy (eV)
C-H: [CH]1CCCC2NCC3CCCCNC132 + [H] (hydrogen atom), 4.381
C-H: [CH]1CCC23NCCCCC2CNC3C1 + [H] (hydrogen atom), 4.375
C-H: [CH]1CCCNC23CCCCC2NCC13 + [H] (hydrogen atom), 4.348
C-H: [CH]1CCC2NCC3CCCCNC32C1 + [H] (hydrogen atom), 4.320
C-H: [CH]1CCC2CNC3CCCCC23NC1 + [H] (hydrogen atom), 4.295
C-H: [CH]1CCCC23NCCCCC2CNC13 + [H] (hydrogen atom), 4.266
C-H: [CH]1CCNC23CCCCC2NCC3C1 + [H] (hydrogen atom), 4.236
N-H: C1CCC2C[N]C3CCCCC23NC1 + [H] (hydrogen atom), 4.118
N-H: C1CCC2CNC3CCCCC23[N]C1 + [H] (hydrogen atom), 4.087
C-H: C1CC[C]2CNC3CCCCC23NC1 + [H] (hydrogen atom), 4.076
C-H: [CH]1NC2CCCCC23NCCCCC13 + [H] (hydrogen atom), 4.029
C-H: [CH]1CCCC2CNC3CCCCC23N1 + [H] (hydrogen atom), 3.987
C-H: C1CCC2CN[C]3CCCCC32NC1 + [H] (hydrogen atom), 3.911